**Computed conformers (gas phase, atoms numbered as in the SMILES, hydrogens last, machine-learned potential, ±0.4 kJ/mol)**

**C#CC(=O)/C(=C/C=C)CCO**

conformer  shape                                                                                                                         ΔE (kJ/mol)
1          C2-C3-C5-C6 7°; C5-C6-C7-C8 -179°; C3-C5-C9-C10 -88°; C5-C9-C10-O11 53°; C9-C10-O11-H21 34°; hydrogen bond O11-H···O4 2.14 Å  0.0
2          C2-C3-C5-C6 -2°; C5-C6-C7-C8 -176°; C3-C5-C9-C10 84°; C5-C9-C10-O11 68°; C9-C10-O11-H21 -171°                                 2.0
3          C2-C3-C5-C6 1°; C5-C6-C7-C8 -180°; C3-C5-C9-C10 -79°; C5-C9-C10-O11 -63°; C9-C10-O11-H21 -74°                                 6.5
4          C2-C3-C5-C6 -3°; C5-C6-C7-C8 180°; C3-C5-C9-C10 85°; C5-C9-C10-O11 -177°; C9-C10-O11-H21 -65°                                 7.6
5          C2-C3-C5-C6 -180°; C5-C6-C7-C8 -179°; C3-C5-C9-C10 85°; C5-C9-C10-O11 65°; C9-C10-O11-H21 -64°                                10.1

**C#CC(=O)/C(=C\C=C)CCO**

conformer  shape                                                                                                                          ΔE (kJ/mol)
1          C2-C3-C5-C6 33°; C5-C6-C7-C8 180°; C3-C5-C9-C10 -84°; C5-C9-C10-O11 81°; C9-C10-O11-H21 -34°; hydrogen bond O11-H···O4 1.89 Å  0.0
2          C2-C3-C5-C6 -16°; C5-C6-C7-C8 -179°; C3-C5-C9-C10 84°; C5-C9-C10-O11 64°; C9-C10-O11-H21 -67°                                  0.3
3          C2-C3-C5-C6 -166°; C5-C6-C7-C8 -179°; C3-C5-C9-C10 76°; C5-C9-C10-O11 67°; C9-C10-O11-H21 -171°                                3.3
4          C2-C3-C5-C6 16°; C5-C6-C7-C8 -180°; C3-C5-C9-C10 -81°; C5-C9-C10-O11 -177°; C9-C10-O11-H21 -171°                               5.9
5          C2-C3-C5-C6 20°; C5-C6-C7-C8 180°; C3-C5-C9-C10 69°; C5-C9-C10-O11 60°; C9-C10-O11-H21 64°                                     6.0

**C#CC(=O)/C(=C/C=C)OC**

conformer  shape                                                   ΔE (kJ/mol)
1          C2-C3-C5-C6 9°; C5-C6-C7-C8 -179°; C3-C5-O9-C10 63°     0.0
2          C2-C3-C5-C6 170°; C5-C6-C7-C8 -180°; C3-C5-O9-C10 -81°  7.3
3          C2-C3-C5-C6 11°; C5-C6-C7-C8 -10°; C3-C5-O9-C10 59°     11.6
4          C2-C3-C5-C6 8°; C5-C6-C7-C8 -13°; C3-C5-O9-C10 63°      11.8
5          C2-C3-C5-C6 179°; C5-C6-C7-C8 13°; C3-C5-O9-C10 -90°    19.1

**C#CC(=O)/C(=C\C=C)OC**

conformer  shape                                                     ΔE (kJ/mol)
1          C2-C3-C5-C6 -180°; C5-C6-C7-C8 -180°; C3-C5-O9-C10 -180°  0.0
2          C2-C3-C5-C6 -158°; C5-C6-C7-C8 179°; C3-C5-O9-C10 74°     11.0
3          C2-C3-C5-C6 23°; C5-C6-C7-C8 -180°; C3-C5-O9-C10 -177°    11.6
4          C2-C3-C5-C6 -29°; C5-C6-C7-C8 -180°; C3-C5-O9-C10 -54°    15.6
5          C2-C3-C5-C6 48°; C5-C6-C7-C8 44°; C3-C5-O9-C10 -176°      24.9

**C#CC(=O)/C(=C/C=C)OC(C)=O**

conformer  shape                                                                       ΔE (kJ/mol)
1          C2-C3-C5-C6 6°; C5-C6-C7-C8 180°; C3-C5-O9-C10 67°; C5-O9-C10-C11 -166°     0.0
2          C2-C3-C5-C6 170°; C5-C6-C7-C8 -180°; C3-C5-O9-C10 -70°; C5-O9-C10-C11 175°  7.0
3          C2-C3-C5-C6 5°; C5-C6-C7-C8 -16°; C3-C5-O9-C10 67°; C5-O9-C10-C11 -167°     12.8
4          C2-C3-C5-C6 -1°; C5-C6-C7-C8 178°; C3-C5-O9-C10 72°; C5-O9-C10-C11 10°      19.5
5          C2-C3-C5-C6 -2°; C5-C6-C7-C8 179°; C3-C5-O9-C10 58°; C5-O9-C10-C11 27°      22.6

**C#CC(=O)/C(=C\C=C)OC(C)=O**

conformer  shape                                                                       ΔE (kJ/mol)
1          C2-C3-C5-C6 164°; C5-C6-C7-C8 -180°; C3-C5-O9-C10 -68°; C5-O9-C10-C11 175°  0.0
2          C2-C3-C5-C6 16°; C5-C6-C7-C8 180°; C3-C5-O9-C10 65°; C5-O9-C10-C11 -169°    3.7
3          C2-C3-C5-C6 -172°; C5-C6-C7-C8 180°; C3-C5-O9-C10 80°; C5-O9-C10-C11 7°     19.5
4          C2-C3-C5-C6 40°; C5-C6-C7-C8 44°; C3-C5-O9-C10 56°; C5-O9-C10-C11 -171°     20.0
5          C2-C3-C5-C6 18°; C5-C6-C7-C8 51°; C3-C5-O9-C10 -80°; C5-O9-C10-C11 169°     24.5